Calculated enthalpies of homolysis (isolated molecules, 298.15 K, machine-learned potential, ±1.8 kJ/mol):

CCc1cc(O)ccn1:

bond	radicals formed	enthalpy of homolysis (kJ/mol)
C-C	methyl radical ([CH3]) + [CH2]c1cc(O)ccn1	332.4
C-H	C[CH]c1cc(O)ccn1 + hydrogen atom ([H])	368.3
O-H	CCc1cc([O])ccn1 + hydrogen atom ([H])	392.9
C-C	ethyl radical ([CH2]C) + Oc1c[c]ncc1	414.3
C-H	[CH2]Cc1cc(O)ccn1 + hydrogen atom ([H])	426.3
C-H	CCc1cc(O)c[c]n1 + hydrogen atom ([H])	447.2
C-O	CCc1c[c]ccn1 + hydroxyl radical ([OH])	470.0
C-H	CCc1[c]c(O)ccn1 + hydrogen atom ([H])	474.0
C-H	CCc1cc(O)[c]cn1 + hydrogen atom ([H])	477.7

CS(=O)(=O)NCC#N:

bond	radicals formed	enthalpy of homolysis (kJ/mol)
N-S	C[S](=O)=O + N#CC[NH]	311.8
C-S	methyl radical ([CH3]) + N#CCN[S](=O)=O	318.7
C-N	CS([NH])(=O)=O + [CH2]C#N	322.8
C-H	CS(=O)(=O)N[CH]C#N + hydrogen atom ([H])	364.5
N-H	CS(=O)(=O)[N]CC#N + hydrogen atom ([H])	426.5
C-H	[CH2]S(=O)(=O)NCC#N + hydrogen atom ([H])	434.8
C-C	[CH2]NS(C)(=O)=O + [C]#N	467.5

OCC=CC1CC1:

bond	radicals formed	enthalpy of homolysis (kJ/mol)
C-O	hydroxyl radical ([OH]) + [CH2]C=CC1CC1	323.4
C-H	O[CH]C=CC1CC1 + hydrogen atom ([H])	336.5
C-H	OCC=C[C]1CC1 + hydrogen atom ([H])	396.4
C-C	[CH2]O + [CH]=CC1CC1	406.0
O-H	[O]CC=CC1CC1 + hydrogen atom ([H])	441.7
C-H	OCC=[C]C1CC1 + hydrogen atom ([H])	446.6
C-H	OCC=CC1[CH]C1 + hydrogen atom ([H])	454.2
C-H	OC[C]=CC1CC1 + hydrogen atom ([H])	459.5
C-C	[CH]=CCO + [CH]1CC1	461.1

CC(F)CC[N+](=O)[O-]:

bond	radicals formed	enthalpy of homolysis (kJ/mol)
C-N	[CH2]CC(C)F + O=[N+][O-]	259.9
C-C	[CH2]C(C)F + [CH2][N+](=O)[O-]	385.2
C-C	C[CH]F + [CH2]C[N+](=O)[O-]	387.8
C-C	methyl radical ([CH3]) + O=[N+]([O-])CC[CH]F	392.2
C-H	CC(F)C[CH][N+](=O)[O-] + hydrogen atom ([H])	405.6
C-H	C[C](F)CC[N+](=O)[O-] + hydrogen atom ([H])	413.0
C-H	CC(F)[CH]C[N+](=O)[O-] + hydrogen atom ([H])	426.8
C-H	[CH2]C(F)CC[N+](=O)[O-] + hydrogen atom ([H])	432.7
C-F	C[CH]CC[N+](=O)[O-] + fluorine atom ([F])	482.2

ClC1CSCS1:

bond	radicals formed	enthalpy of homolysis (kJ/mol)
C-Cl	chlorine atom ([Cl]) + [CH]1CSCS1	312.9
C-H	ClC1CS[CH]S1 + hydrogen atom ([H])	365.8
C-H	ClC1[CH]SCS1 + hydrogen atom ([H])	373.8
C-H	Cl[C]1CSCS1 + hydrogen atom ([H])	385.5

CCN=CCCN:

bond	radicals formed	enthalpy of homolysis (kJ/mol)
C-C	[CH2]C=NCC + [CH2]N	304.5
C-N	ethyl radical ([CH2]C) + [N]=CCCN	316.0
C-C	methyl radical ([CH3]) + [CH2]N=CCCN	331.3
C-H	C[CH]N=CCCN + hydrogen atom ([H])	361.8
C-N	[CH2]CC=NCC + amino radical ([NH2])	366.7
C-H	CCN=C[CH]CN + hydrogen atom ([H])	376.7
C-C	[CH]=NCC + [CH2]CN	383.4
C-H	CCN=CC[CH]N + hydrogen atom ([H])	385.7
C-H	CCN=[C]CCN + hydrogen atom ([H])	405.6
N-H	CCN=CCC[NH] + hydrogen atom ([H])	422.2
C-H	[CH2]CN=CCCN + hydrogen atom ([H])	428.1

COCC(N)CN:

bond	radicals formed	enthalpy of homolysis (kJ/mol)
C-C	COC[CH]N + [CH2]N	319.8
C-C	[CH2]OC + N[CH]CN	332.6
C-O	methyl radical ([CH3]) + NCC(N)C[O]	346.3
C-O	methoxy radical (C[O]) + [CH2]C(N)CN	362.0
C-N	[CH2]C(N)COC + amino radical ([NH2])	362.0
C-N	COC[CH]CN + amino radical ([NH2])	372.7
C-H	COCC(N)[CH]N + hydrogen atom ([H])	379.9
C-H	COC[C](N)CN + hydrogen atom ([H])	386.5
C-H	CO[CH]C(N)CN + hydrogen atom ([H])	401.0
C-H	[CH2]OCC(N)CN + hydrogen atom ([H])	402.8
N-H	COCC(N)C[NH] + hydrogen atom ([H])	417.9
N-H	COCC([NH])CN + hydrogen atom ([H])	420.4